Proton affinities, computed (isolated molecules, 298.15 K, ±2 kJ/mol):

**COC1CCCC(C=O)N1**

{"ion_formed": "COC1CCCC(C=O)[NH2+]1", "atom": "N", "proton_affinity_kj_per_mol": 932.2}

**C#Cc1cnn[nH]1**

{"ion_formed": "C#Cc1c[nH+]n[nH]1", "atom": "N", "proton_affinity_kj_per_mol": 889.2}
{"ion_formed": "C#Cc1cn[nH+][nH]1", "atom": "N", "proton_affinity_kj_per_mol": 839.7}

**O=C1C(Br)CCC1c1cccs1**

{"ion_formed": "[OH+]=C1C(Br)CCC1c1cccs1", "atom": "O", "proton_affinity_kj_per_mol": 836.0}

**CNc1cccnc1C(C)c1cnc([Si](C)(C)C)cn1**

{"ion_formed": "CNc1ccc[nH+]c1C(C)c1cnc([Si](C)(C)C)cn1", "atom": "N", "proton_affinity_kj_per_mol": 1007.7}
{"ion_formed": "CNc1cccnc1C(C)c1cnc([Si](C)(C)C)c[nH+]1", "atom": "N", "proton_affinity_kj_per_mol": 989.1}
{"ion_formed": "CNc1cccnc1C(C)c1c[nH+]c([Si](C)(C)C)cn1", "atom": "N", "proton_affinity_kj_per_mol": 963.0}
{"ion_formed": "C[NH2+]c1cccnc1C(C)c1cnc([Si](C)(C)C)cn1", "atom": "N", "proton_affinity_kj_per_mol": 958.3}

**CN(C)c1cc(C(F)F)ccn1**

{"ion_formed": "CN(C)c1cc(C(F)F)cc[nH+]1", "atom": "N", "proton_affinity_kj_per_mol": 956.5}
{"ion_formed": "C[NH+](C)c1cc(C(F)F)ccn1", "atom": "N", "proton_affinity_kj_per_mol": 916.3}

**CC(C)CC(O)CC(=O)O**

{"ion_formed": "CC(C)CC(O)CC(O)=[OH+]", "atom": "O", "proton_affinity_kj_per_mol": 867.5}